# Isomers, calculated (gas phase, 298.15 K)

## C15H20N2O5S2 (±4 kJ/mol)

isomer: relative enthalpy (kJ/mol)
O=Cc1ccc(OCNS(=O)(=O)[C@@H]2CCCCCS2)c(/C=N/O)c1: 277
NS(=O)(=O)c1ccccc1C[C@@](C=O)(C[C@@H]1CCSCN1)C(=O)O: 64
CS[C@@H]1CCCCN1C(=O)OCS(=O)(=O)c1cccc(C(N)=O)c1: 0
CC(=O)c1ncc(S(=O)(=O)[C@@]2(S)CO[C@@H]3[C@H](O)[C@@H](C)[C@@H]4CC[C@]342)[nH]1: 265

## C10H16O3 (±1 kJ/mol)

CC(=O)O[C@@H]1CCCC[C@@H]1C(C)=O: 2
CC(=O)O[C@@H]1CCCC[C@H]1C(C)=O: 0